## Computed conformers (gas phase, atoms numbered as in the SMILES, hydrogens last, machine-learned potential, ±0.1 kcal/mol)

### CC#C/C=C/C=C/C1CC1

conformer: shape, ΔE (kcal/mol)
- 1: C4-C5-C6-C7 -179°; C6-C7-C8-C9 18°, 0.00
- 2: C4-C5-C6-C7 180°; C6-C7-C8-C9 34°, 0.33
- 3: C4-C5-C6-C7 31°; C6-C7-C8-C9 18°, 3.08
- 4: C4-C5-C6-C7 30°; C6-C7-C8-C9 41°, 3.71

### CC#C/C=C/C=C\C1CC1

- 1: C4-C5-C6-C7 -180°; C6-C7-C8-C9 -55°, 0.00
- 2: C4-C5-C6-C7 179°; C6-C7-C8-C9 76°, 0.16
- 3: C4-C5-C6-C7 180°; C6-C7-C8-C9 -36°, 1.21
- 4: C4-C5-C6-C7 -38°; C6-C7-C8-C9 -158°, 1.41
- 5: C4-C5-C6-C7 26°; C6-C7-C8-C9 125°, 3.07

### CC#C/C=C\C=C/C1CC1

- 1: C4-C5-C6-C7 180°; C6-C7-C8-C9 126°, 0.00
- 2: C4-C5-C6-C7 179°; C6-C7-C8-C9 145°, 0.13
- 3: C4-C5-C6-C7 50°; C6-C7-C8-C9 150°, 1.26
- 4: C4-C5-C6-C7 180°; C6-C7-C8-C9 37°, 1.28
- 5: C4-C5-C6-C7 50°; C6-C7-C8-C9 151°, 1.32

### CC#C/C=C/C=C/[C@@H]1CO1

- 1: C4-C5-C6-C7 -179°; C6-C7-C8-C9 -152°, 0.00
- 2: C4-C5-C6-C7 -179°; C6-C7-C8-C9 69°, 0.57
- 3: C4-C5-C6-C7 29°; C6-C7-C8-C9 -152°, 3.22
- 4: C4-C5-C6-C7 -29°; C6-C7-C8-C9 68°, 3.87